# Calculated vibrations (isolated molecules, harmonic)

## C#C[C@@H](Oc1cccnn1)[C@@]1(OCC)CCC[C@@H](S)C1, C15H20N2O2S

Vibrational wavenumbers, cm⁻¹: 27, 39, 55, 62, 82, 90, 101, 106, 138, 156, 179, 194, 225, 238, 248, 255, 269, 296, 312, 364, 372, 386, 389, 413, 454, 490, 527, 543, 574, 608, 628, 630, 646, 650, 678, 693, 753, 779, 824, 831, 833, 859, 873, 880, 915, 937, 937, 948, 970, 992, 1003, 1025, 1028, 1052, 1062, 1069, 1082, 1116, 1120, 1126, 1139, 1144, 1162, 1182, 1190, 1220, 1237, 1252, 1262, 1302, 1309, 1318, 1329, 1339, 1362, 1367, 1382, 1386, 1395, 1399, 1402, 1430, 1430, 1474, 1479, 1486, 1491, 1501, 1508, 1509, 1533, 1603, 1637, 2177, 2701, 2997, 3009, 3036, 3044, 3046, 3048, 3050, 3070, 3078, 3090, 3099, 3110, 3114, 3128, 3137, 3195, 3208, 3222, 3463
Zero-point energy: 206.3 kcal/mol
Entropy at 298.15 K (vibrations below 60 cm^-1 counted as 60): 606.8 J/(mol K)
Rotational constants (GHz): 0.431, 0.247, 0.200

## C#C[C@@H](Oc1cccnn1)[C@@]1(OCC)CCC[C@H](S)C1, C15H20N2O2S

Vibrational wavenumbers, cm⁻¹: 19, 35, 48, 74, 84, 93, 105, 112, 143, 173, 195, 203, 214, 245, 267, 277, 293, 310, 321, 365, 380, 386, 403, 420, 452, 501, 533, 540, 567, 601, 621, 633, 639, 643, 680, 714, 753, 774, 826, 827, 829, 852, 863, 885, 916, 930, 940, 957, 987, 1006, 1007, 1010, 1026, 1054, 1064, 1066, 1104, 1110, 1118, 1120, 1140, 1154, 1159, 1183, 1184, 1205, 1236, 1256, 1273, 1311, 1318, 1322, 1331, 1335, 1346, 1377, 1382, 1387, 1393, 1407, 1408, 1430, 1438, 1475, 1479, 1481, 1494, 1494, 1504, 1505, 1525, 1602, 1637, 2175, 2719, 3009, 3015, 3038, 3046, 3048, 3051, 3058, 3060, 3092, 3092, 3095, 3096, 3110, 3129, 3132, 3196, 3208, 3222, 3460
Zero-point energy: 206.6 kcal/mol
Entropy at 298.15 K (vibrations below 60 cm^-1 counted as 60): 599.9 J/(mol K)
Rotational constants (GHz): 0.605, 0.189, 0.167

## C=CC[C@@H](O)OC, C5H10O2

Vibrational wavenumbers, cm⁻¹: 82, 98, 121, 190, 226, 320, 358, 430, 444, 543, 596, 762, 859, 901, 947, 972, 1023, 1038, 1088, 1146, 1160, 1187, 1226, 1258, 1294, 1320, 1364, 1393, 1451, 1456, 1480, 1486, 1498, 1523, 1689, 3014, 3033, 3061, 3095, 3113, 3141, 3150, 3176, 3235, 3769
Zero-point energy: 92.5 kcal/mol
Entropy at 298.15 K (vibrations below 60 cm^-1 counted as 60): 370.6 J/(mol K)
Rotational constants (GHz): 5.259, 1.566, 1.464

## O=C(Nc1ccccc1)c1cccc2ncccc12, C16H12N2O

Vibrational wavenumbers, cm⁻¹: 24, 33, 61, 77, 129, 174, 182, 206, 234, 273, 347, 378, 410, 413, 452, 476, 510, 523, 524, 557, 575, 601, 625, 656, 669, 703, 756, 763, 767, 789, 823, 826, 846, 848, 869, 912, 921, 943, 979, 984, 1000, 1006, 1009, 1011, 1018, 1050, 1062, 1084, 1110, 1147, 1169, 1174, 1200, 1213, 1231, 1264, 1267, 1290, 1343, 1349, 1356, 1401, 1428, 1439, 1473, 1503, 1533, 1541, 1566, 1617, 1638, 1644, 1653, 1656, 1736, 3164, 3165, 3178, 3187, 3197, 3198, 3203, 3210, 3214, 3228, 3257, 3630
Zero-point energy: 152.8 kcal/mol
Entropy at 298.15 K (vibrations below 60 cm^-1 counted as 60): 504.2 J/(mol K)
Rotational constants (GHz): 1.025, 0.184, 0.164

## N#Cc1ccnc(C2CC2)n1, C8H7N3

Vibrational wavenumbers, cm⁻¹: 64, 114, 123, 149, 215, 307, 376, 401, 475, 485, 550, 605, 690, 726, 794, 807, 842, 853, 884, 922, 959, 1004, 1007, 1060, 1087, 1094, 1127, 1136, 1209, 1214, 1222, 1243, 1279, 1392, 1448, 1463, 1486, 1509, 1606, 1611, 2291, 3154, 3156, 3185, 3215, 3233, 3246, 3258
Zero-point energy: 86.2 kcal/mol
Entropy at 298.15 K (vibrations below 60 cm^-1 counted as 60): 395.7 J/(mol K)
Rotational constants (GHz): 1.880, 0.862, 0.619